## Geometry, calculated (isolated molecules, Å, at the energy minimum)

20
C6H10NPS2
C 0.9411 0.9881 -0.2614
C 1.4007 0.9032 -1.5527
H 1.8022 2.3917 -3.1466
H -1.9943 -2.7096 1.4189
H -2.9403 -0.6290 -0.3156
H -1.3558 -1.3686 2.3889
P -0.6377 -1.2611 0.0419
S 2.1511 -1.0521 1.1773
N 1.0907 3.2071 -1.3871
H -2.1773 0.4971 0.8223
C 1.4681 2.1888 -2.1390
C 0.6643 -0.1068 0.7135
H 2.2667 -1.7053 0.0136
H -0.3073 -2.7326 1.9429
H 0.3106 0.3165 1.6576
S 0.6394 2.6310 0.0844
C -1.1176 -2.0900 1.6053
H 1.6746 -0.0159 -2.0470
C -2.0297 -0.0715 -0.0976
H -1.8494 0.6190 -0.9197

Structure: CP(C)[C@@H](S)c1ccns1

16
C6H7NO2
C 1.0405 -1.8570 1.8935
O -0.3165 1.7559 -1.7328
O -1.9232 0.5766 -0.7262
C -1.9680 -0.4133 0.2338
C -0.7017 -0.6928 0.6158
H -2.9390 -0.7789 0.5059
C -0.6103 0.8221 -0.8507
H 1.4971 2.3320 -0.9074
H 1.1746 2.7851 -2.6064
C 1.0878 2.0051 -1.8599
H -1.0191 -2.2298 2.0959
H 1.6000 1.1015 -2.1806
H 1.8128 -1.2886 1.3962
H 1.3328 -2.5870 2.6328
C -0.2468 -1.6584 1.5969
N 0.1790 0.1274 -0.1066

Structure: C=Cc1coc(OC)n1

46
C16H27NO2
O -1.4197 -2.0179 1.7932
H -3.5497 1.6833 2.6593
H 2.2799 -1.2651 1.0246
H 3.3938 -1.7319 -1.1759
H -1.3951 0.8197 3.9486
H -2.9899 1.3424 -0.0024
C 2.3541 -2.0085 -0.9747
C -2.7286 1.1974 2.1517
C 1.7950 -1.0452 0.0706
C 1.3781 -0.7132 -2.9783
H 0.3849 0.0621 2.0456
H 0.5995 -2.5019 -2.1092
H 0.7314 -1.2404 0.2233
C 1.0295 1.1283 -1.1885
H 2.1054 -2.7368 -2.9692
H 0.2110 1.7964 2.3090
H 1.3266 2.9980 0.8351
C -1.3259 -3.1408 0.9132
H -0.4638 -3.7045 1.2527
H -0.3809 -0.4060 -1.7909
H 2.1122 1.0014 0.6668
H 2.3810 -3.0160 -0.5526
C 0.4878 3.1959 0.1680
C -2.4477 -1.1937 1.5127
C -2.3017 1.6592 0.7811
H -0.2674 3.7371 0.7393
C 0.4040 0.2095 -2.2415
H -0.1041 0.8514 -2.9649
C -1.5080 0.7148 2.8786
C -0.3105 0.8964 1.9780
H 3.0366 0.4972 -0.7128
N -2.5527 -0.2059 2.4658
C 2.0435 0.4308 -0.2611
H -0.7869 2.2156 -1.2149
C -0.0709 1.9126 -0.4417
H -1.1859 -2.8111 -0.1142
H 0.9863 -0.9047 -3.9787
O -3.2101 -1.3520 0.5903
C 1.5849 -2.0594 -2.2887
H -2.2281 -3.7439 0.9712
H -1.0164 0.0873 0.1174
H 1.5944 1.8856 -1.7438
H 0.8461 3.8587 -0.6192
H 2.3399 -0.2096 -3.1178
C -0.8903 1.0762 0.5594
H -2.2713 2.7514 0.7854

Structure: COC(=O)N1[C@@H]2C[C@@H]([C@@H](C)C3CCCCCC3)C[C@@H]21

27
C11H13NO2
C 1.5315 -0.1784 0.4515
H -4.0268 0.3641 -1.3509
C 2.9512 0.2512 2.3347
H 2.2321 -1.8340 -0.7468
C -2.6873 0.6140 0.3291
C 2.4033 -1.2140 0.1242
H -0.4254 -1.9664 -0.3168
H 1.1831 1.3855 1.8907
O -2.3196 1.3739 -1.9580
H -3.4727 0.5404 1.0832
C 3.5067 -1.4508 0.9346
C -0.7535 -0.9430 -0.1754
C 1.8238 0.5689 1.5866
N 3.7913 -0.7399 2.0282
H -2.6709 -1.5864 0.2550
H 3.1923 0.8204 3.2231
H -3.8342 2.0341 -0.8150
H 4.1960 -2.2501 0.6948
H -1.9178 0.5453 -2.2408
O 0.0424 -0.2358 -2.7629
H 1.6381 0.7514 -2.0461
C 0.6964 0.2097 -1.8525
C -2.0273 -0.7193 0.1564
C 0.3067 0.0996 -0.3861
H -1.9793 1.3704 0.6691
C -3.3040 1.0983 -0.9825
H -0.0758 1.0909 -0.1274

Structure: O=C[C@@H](/C=C\CCO)c1ccncc1

33
C12H18NOP
C 0.9751 -1.7942 -0.8847
C -2.0412 2.2002 -2.8470
C -1.2114 -0.1038 2.3590
H -0.2413 2.3900 0.0257
C -0.4972 2.1333 -0.9946
C -1.1391 1.4792 -3.6188
H 0.7819 0.5230 -3.6825
N 1.1838 -0.9391 0.2679
H 1.8731 -2.3697 -1.1229
H 1.5314 -0.9226 2.3050
H -2.9899 2.5067 -3.2641
H -2.1899 -0.0957 2.8394
H 0.1676 -2.4877 -0.6555
C 1.0491 -1.5656 1.5707
H 2.2519 0.3060 -1.8560
P -0.7302 -1.8419 2.0274
C 1.7386 0.9811 -1.1723
C 0.4131 1.4043 -1.7625
H -1.3818 1.2224 -4.6404
H -0.4859 0.4082 2.9911
C -1.7162 2.5263 -1.5333
H 0.6740 -1.2153 -1.7509
C -0.4384 -2.4228 3.7451
O 1.7273 1.0458 1.2103
H -1.3931 -2.4967 4.2645
H 0.2138 -1.7455 4.2986
H 0.0093 -3.4160 3.7278
H 1.5570 -2.5338 1.5546
C 1.5633 0.3650 0.2053
C 0.0804 1.0834 -3.0766
H -2.4126 3.0898 -0.9282
H 2.3727 1.8520 -1.0170
H -1.2953 0.4338 1.4148

Structure: CN(CP(C)C)C(=O)Cc1ccccc1

31
C9H17BO4
H -0.8710 3.5985 2.6723
H 1.1491 -2.3469 -0.0407
C -0.1139 -1.6070 -1.5961
C -0.1289 2.3512 0.4808
C 0.6701 -0.3966 -2.1055
C 1.0541 0.2038 0.7714
B -0.7745 -3.2463 0.2953
C 0.1600 0.9303 -1.5431
H 1.7253 1.8668 -0.3859
H -0.9223 0.8702 -1.4199
H 1.9830 -0.2861 0.4730
O 0.5759 3.2164 1.2323
C -0.2247 4.1355 1.9826
C 0.1088 -2.0048 -0.1353
C 0.7765 1.3581 -0.2108
O -1.6378 -3.9072 -0.5346
H 0.3373 1.7291 -2.2654
O -1.3334 2.3639 0.4249
H -0.0269 -1.2809 1.8741
H 0.4769 4.7609 2.5220
O -0.6659 -3.7067 1.5738
H -0.8392 4.7335 1.3150
H 0.5706 -0.3676 -3.1919
H -1.1777 -1.3923 -1.7575
H -1.6739 -3.5278 -1.4130
H -1.0307 -0.3815 0.7614
H -1.2344 -4.4644 1.7254
C -0.0490 -0.8524 0.8723
H 1.2471 0.6400 1.7531
H 1.7368 -0.5244 -1.9006
H 0.1327 -2.4656 -2.2293

Structure: COC(=O)[C@@H]1CCC[C@H](B(O)O)CC1